## Torsional profiles, calculated (gas phase, the rest relaxed at each angle, atoms numbered as in the SMILES, hydrogens last, machine-learned potential, ±0.1 kcal/mol)

### O=C1C[C@@H]1c1ccc(Cl)cc1

C3-C4-C5-C6 angle (degrees)	energy (kcal/mol)
0	0.6
30	0.3
60	0.1
90	0.0
120	0.0
150	0.2
180	0.6
210	0.3
240	0.1
270	0.0
300	0.0
330	0.3

### C=CCC#CCc1ccco1

C1-C2-C3-C4 angle (degrees)	energy (kcal/mol)
0	0.0
30	1.1
60	2.8
90	1.8
120	0.8
150	1.6
180	2.7
210	1.6
240	0.8
270	1.8
300	2.8
330	1.1

### c1ccc(Cc2ncccn2)cc1

C4-C5-C6-N7 angle (degrees)	energy (kcal/mol)
0	1.8
30	1.5
60	0.6
90	0.0
120	0.6
150	1.5
180	1.8
210	1.5
240	0.6
270	0.0
300	0.6
330	1.5